# Bonds broken and formed, computed (isolated molecules, 298.15 K, bond dissociation enthalpies in kJ/mol, machine-learned potential, ±2 kJ/mol)

O=P(O)(O)OCC1CC1 + [H][H] → C1CC1 + COP(=O)(O)O
Broken: C-C in O=P(O)(O)OCC1CC1 418.6, H-H in [H][H] 435.4
Formed: C-H in C1CC1 454.7, C-H in COP(=O)(O)O 419.0
ΔH = 854.0 - 873.7 = -19.7 kJ/mol